Enthalpies of homolysis of COCCc1nnon1, computed (isolated molecules, 298.15 K, machine-learned potential, ±2 kJ/mol)

bond	radicals formed	enthalpy of homolysis (kJ/mol)
C-O	methyl radical, [CH3] + [O]CCc1nnon1	356.0
C-O	methoxy radical, C[O] + [CH2]Cc1nnon1	363.1
C-C	[CH2]OC + [CH2]c1nnon1	328.3
C-C	[CH2]COC + [c]1nnon1	492.1
C-H	[CH2]OCCc1nnon1 + hydrogen atom, [H]	405.6
C-H	CO[CH]Cc1nnon1 + hydrogen atom, [H]	400.2
C-H	COC[CH]c1nnon1 + hydrogen atom, [H]	387.4